A distorted molecule: computed positions (Å) and forces (eV/Å, ±0.009); atoms in the order of the SMILES, hydrogens last

# CC[C@H](C)OC

Energy above the relaxed shape: 0.258 eV

18
positions, forces
C -0.025 -2.174 0.629 -1.191 -2.103 -0.180
C 0.402 -1.260 -0.444 1.531 0.926 -1.465
C -0.112 0.170 -0.365 -0.623 -1.268 1.116
C 0.283 1.005 -1.506 0.721 1.122 -1.263
O 0.362 0.681 0.864 0.490 -0.159 0.316
C -0.333 1.775 1.362 -2.622 -0.409 -1.381
H -1.129 -2.293 0.650 0.501 0.165 -0.046
H 0.372 -3.213 0.482 -0.202 0.951 0.073
H 0.269 -1.843 1.582 0.442 0.446 1.220
H 0.108 -1.655 -1.413 -0.108 -0.060 -0.198
H 1.514 -1.177 -0.500 -0.621 -0.173 0.184
H -1.204 0.095 -0.322 -0.248 0.209 0.109
H -0.136 0.646 -2.445 0.007 -0.196 0.028
H -0.083 2.030 -1.404 0.067 -0.065 0.089
H 1.379 1.057 -1.620 -0.384 -0.093 0.117
H -0.005 2.009 2.320 0.917 0.346 1.522
H -1.446 1.540 1.467 1.107 0.126 -0.172
H -0.283 2.644 0.713 0.216 0.235 -0.069

Bond to hydrogen, length, relaxed length, force on H away from its neighbour:
C1–H7 1.111 1.090 -0.517
C1–H8 1.122 1.089 -0.962
C1–H9 1.051 1.088 1.371
C2–H10 1.087 1.092 0.228
C2–H11 1.116 1.093 -0.641
C3–H12 1.095 1.100 0.237
C4–H13 1.089 1.089 0.038
C4–H14 1.093 1.089 -0.075
C4–H15 1.103 1.090 -0.398
C6–H16 1.039 1.087 1.770
C6–H17 1.142 1.095 -1.120
C6–H18 1.086 1.092 0.239